Relaxed molecules: calculated positions (Å); atoms in the order of the SMILES, hydrogens last

C=NCc1ccccc1

Double bond: C1=N2
Aromatic bonds: C4:C5, C4:C9, C5:C6, C6:C7, C7:C8, C8:C9

Angles: C1–N2–C3 117°, N2–C3–C4 111°, C3–C4–C5 121°, C3–C4–C9 120°, C5–C4–C9 119°, C4–C5–C6 121°, C5–C6–C7 120°, C6–C7–C8 120°, C7–C8–C9 120°, C4–C9–C8 120°

{"atoms": ["C", "N", "C", "C", "C", "C", "C", "C", "C", "H", "H", "H", "H", "H", "H", "H", "H", "H"],
 "positions": [[-0.512, 1.625, 2.8], [0.374, 1.223, 1.989], [0.31, -0.177, 1.593], [0.194, -0.303, 0.096], [-0.773, -1.127, -0.473], [-0.865, -1.262, -1.856], [0.007, -0.566, -2.681], [0.97, 0.269, -2.119], [1.063, 0.399, -0.74], [-1.294, 0.974, 3.202], [-0.504, 2.662, 3.116], [1.24, -0.644, 1.922], [-0.522, -0.703, 2.076], [-1.458, -1.667, 0.168], [-1.619, -1.908, -2.284], [-0.064, -0.666, -3.755], [1.649, 0.817, -2.757], [1.803, 1.053, -0.3]]}

C=C(CO/C=C/C)OC

Double bonds: C1=C2, C5=C6

Angles: C1–C2–C3 125°, C1–C2–O8 127°, C3–C2–O8 108°, C2–C3–O4 110°, C3–O4–C5 116°, O4–C5–C6 128°, C5–C6–C7 122°, C2–O8–C9 116°

{"atoms": ["C", "C", "C", "O", "C", "C", "C", "O", "C", "H", "H", "H", "H", "H", "H", "H", "H", "H", "H", "H", "H"],
 "positions": [[2.124, 0.19, -1.438], [1.422, -0.598, -0.624], [0.124, -0.231, 0.027], [-0.249, 1.07, -0.359], [-1.413, 1.53, 0.17], [-2.243, 0.902, 1.006], [-3.497, 1.552, 1.502], [1.745, -1.86, -0.237], [2.95, -2.381, -0.759], [1.742, 1.172, -1.656], [3.056, -0.12, -1.882], [0.238, -0.291, 1.113], [-0.643, -0.953, -0.269], [-1.613, 2.532, -0.182], [-2.026, -0.101, 1.349], [-3.608, 2.553, 1.088], [-3.499, 1.635, 2.589], [-4.379, 0.975, 1.22], [3.049, -3.382, -0.356], [2.916, -2.421, -1.849], [3.802, -1.773, -0.45]]}

O=C(/C=C/Cl)Cc1ccc(Cl)cc1

Double bonds: O1=C2, C3=C4
Aromatic bonds: C7:C8, C7:C13, C8:C9, C9:C10, C10:C12, C12:C13

Angles: O1–C2–C3 122°, O1–C2–C6 122°, C3–C2–C6 116°, C2–C3–C4 120°, C3–C4–Cl5 123°, C2–C6–C7 111°, C6–C7–C8 122°, C6–C7–C13 120°, C8–C7–C13 119°, C7–C8–C9 121°, C8–C9–C10 119°, C9–C10–Cl11 119°, C9–C10–C12 121°, Cl11–C10–C12 119°, C10–C12–C13 119°, C7–C13–C12 121°

{"atoms": ["O", "C", "C", "C", "Cl", "C", "C", "C", "C", "C", "Cl", "C", "C", "H", "H", "H", "H", "H", "H", "H", "H"],
 "positions": [[-2.399, -1.698, -0.897], [-1.759, -1.123, -0.041], [-0.966, -1.85, 0.983], [-0.974, -3.181, 0.999], [-0.1, -4.106, 2.146], [-1.699, 0.39, 0.029], [-0.292, 0.875, -0.215], [0.44, 1.516, 0.781], [1.748, 1.933, 0.555], [2.324, 1.7, -0.685], [3.95, 2.214, -0.978], [1.617, 1.062, -1.696], [0.313, 0.651, -1.454], [-0.388, -1.285, 1.702], [-1.538, -3.76, 0.282], [-2.388, 0.781, -0.716], [-2.031, 0.711, 1.019], [-0.014, 1.699, 1.746], [2.314, 2.432, 1.327], [2.083, 0.891, -2.654], [-0.242, 0.149, -2.235]]}

O/C(=C/c1ccncc1)Cc1cccs1

Double bond: C2=C3
Aromatic bonds: C4:C5, C4:C9, C5:C6, C6:N7, N7:C8, C8:C9, C11:C12, C11:S15, C12:C13, C13:C14, C14:S15

Angles: O1–C2–C3 118°, O1–C2–C10 115°, C3–C2–C10 127°, C2–C3–C4 126°, C3–C4–C5 124°, C3–C4–C9 120°, C5–C4–C9 116°, C4–C5–C6 120°, C5–C6–N7 124°, C6–N7–C8 116°, N7–C8–C9 124°, C4–C9–C8 120°, C2–C10–C11 112°, C10–C11–C12 128°, C10–C11–S15 121°, C12–C11–S15 111°, C11–C12–C13 113°, C12–C13–C14 112°, C13–C14–S15 112°, C11–S15–C14 92°

{"atoms": ["O", "C", "C", "C", "C", "C", "N", "C", "C", "C", "C", "C", "C", "C", "S", "H", "H", "H", "H", "H", "H", "H", "H", "H", "H", "H"],
 "positions": [[0.348, -1.967, 1.57], [0.54, -0.899, 0.745], [1.482, -0.995, -0.203], [1.888, 0.059, -1.136], [2.044, 1.399, -0.775], [2.439, 2.324, -1.732], [2.698, 2.021, -3.006], [2.571, 0.734, -3.344], [2.182, -0.265, -2.463], [-0.358, 0.283, 1.001], [-1.778, -0.141, 1.236], [-2.444, -0.22, 2.43], [-3.771, -0.717, 2.296], [-4.083, -1.011, 1.0], [-2.773, -0.69, -0.056], [-0.519, -1.883, 1.983], [1.969, -1.957, -0.305], [1.894, 1.719, 0.247], [2.562, 3.365, -1.459], [2.79, 0.491, -4.376], [2.098, -1.286, -2.807], [-0.294, 0.976, 0.165], [-0.018, 0.813, 1.896], [-2.001, 0.084, 3.367], [-4.458, -0.844, 3.117], [-5.009, -1.396, 0.61]]}

OCCSCBr

Angles: O1–C2–C3 113°, C2–C3–S4 115°, C3–S4–C5 102°, S4–C5–Br6 115°

{"atoms": ["O", "C", "C", "S", "C", "Br", "H", "H", "H", "H", "H", "H", "H"],
 "positions": [[1.017, 0.443, -1.841], [0.946, 0.902, -0.512], [-0.483, 1.111, -0.036], [-1.547, -0.345, -0.173], [-0.789, -1.451, 0.991], [0.673, -2.553, 0.27], [0.627, -0.436, -1.864], [1.477, 0.229, 0.167], [1.458, 1.864, -0.491], [-0.976, 1.852, -0.664], [-0.498, 1.468, 0.995], [-1.536, -2.163, 1.32], [-0.369, -0.919, 1.837]]}

CN(/C=C/CN)CC(F)(F)F

Double bond: C3=C4

Angles: C1–N2–C3 118°, C1–N2–C7 118°, C3–N2–C7 118°, N2–C3–C4 127°, C3–C4–C5 122°, C4–C5–N6 110°, N2–C7–C8 115°, C7–C8–F9 110°, C7–C8–F10 112°, C7–C8–F11 112°, F9–C8–F10 108°, F9–C8–F11 107°, F10–C8–F11 107°

{"atoms": ["C", "N", "C", "C", "C", "N", "C", "C", "F", "F", "F", "H", "H", "H", "H", "H", "H", "H", "H", "H", "H", "H"],
 "positions": [[-1.726, -0.476, 1.102], [-1.178, 0.454, 0.139], [0.191, 0.682, 0.166], [1.06, 0.213, 1.07], [2.505, 0.596, 1.046], [3.337, -0.605, 0.938], [-1.849, 0.595, -1.119], [-1.667, -0.566, -2.082], [-2.331, -0.335, -3.22], [-0.383, -0.758, -2.396], [-2.128, -1.714, -1.574], [-2.808, -0.497, 0.998], [-1.342, -1.492, 0.972], [-1.477, -0.137, 2.106], [0.538, 1.342, -0.621], [0.754, -0.479, 1.843], [2.667, 1.322, 0.241], [2.778, 1.091, 1.98], [4.318, -0.358, 0.941], [3.149, -1.07, 0.059], [-2.921, 0.707, -0.96], [-1.486, 1.486, -1.633]]}